Distorted molecules, computed positions (Å) and forces (meV/Å, ±9). Atoms in the order of the SMILES, hydrogens last

N#Cc1ccc(C(O)(O)Cc2ccccc2)cc1:

Energy above the relaxed shape: 237 meV

{"atoms": ["N", "C", "C", "C", "C", "C", "C", "O", "O", "C", "C", "C", "C", "C", "C", "C", "C", "C", "H", "H", "H", "H", "H", "H", "H", "H", "H", "H", "H", "H", "H"],
 "positions": [[1.65, 6.338, -2.354], [1.272, 5.319, -1.956], [0.8, 4.057, -1.463], [0.812, 3.798, -0.092], [0.351, 2.578, 0.383], [-0.129, 1.614, -0.502], [-0.596, 0.26, -0.007], [-1.675, -0.22, -0.776], [-0.964, 0.505, 1.297], [0.527, -0.777, -0.159], [0.193, -2.088, 0.498], [-0.579, -3.048, -0.158], [-0.907, -4.242, 0.471], [-0.475, -4.492, 1.771], [0.29, -3.541, 2.437], [0.621, -2.347, 1.801], [-0.136, 1.879, -1.87], [0.326, 3.094, -2.355], [1.178, 4.55, 0.59], [0.349, 2.373, 1.442], [-2.416, 0.372, -0.621], [-1.125, -0.466, 1.69], [1.427, -0.354, 0.287], [0.709, -0.912, -1.225], [-0.926, -2.852, -1.164], [-1.501, -4.979, -0.051], [-0.728, -5.422, 2.258], [0.635, -3.729, 3.443], [1.228, -1.613, 2.316], [-0.514, 1.134, -2.554], [0.319, 3.303, -3.414]],
 "forces": [[6.0, 4.0, -4.0], [-2.0, 1.0, 1.0], [-11.0, -27.0, -20.0], [-23.0, -38.0, -45.0], [31.0, 53.0, -19.0], [174.0, 29.0, -447.0], [321.0, 723.0, -805.0], [-13.0, -113.0, 67.0], [-851.0, -3949.0, 2065.0], [-32.0, -50.0, 102.0], [12.0, 58.0, 45.0], [-28.0, -15.0, -31.0], [1.0, -11.0, 2.0], [29.0, 34.0, 29.0], [-34.0, -46.0, -19.0], [-12.0, 26.0, -4.0], [39.0, 93.0, -24.0], [1.0, 24.0, 19.0], [10.0, 21.0, 25.0], [19.0, 19.0, -15.0], [-25.0, 33.0, 8.0], [409.0, 3118.0, -935.0], [-4.0, 4.0, -2.0], [-19.0, 16.0, 17.0], [6.0, 5.0, 11.0], [1.0, 5.0, -2.0], [-5.0, -5.0, 1.0], [0.0, 2.0, 4.0], [1.0, -4.0, -5.0], [-5.0, -18.0, -4.0], [0.0, 8.0, -14.0]]}

[N-]=[N+]=NCCN:

Energy above the relaxed shape: 724 meV

{"atoms": ["N", "N", "N", "C", "C", "N", "H", "H", "H", "H", "H", "H"],
 "positions": [[1.076, -0.052, 3.361], [0.903, 0.11, 2.344], [0.715, 0.436, 1.076], [0.299, -0.686, 0.208], [-0.098, -0.104, -1.128], [-1.275, 0.737, -0.963], [-0.551, -1.206, 0.653], [1.131, -1.384, 0.088], [-0.348, -0.927, -1.797], [0.768, 0.419, -1.549], [-1.05, 1.513, -0.354], [-1.556, 1.131, -1.85]],
 "forces": [[2234.0, -1919.0, 12965.0], [-2852.0, 2232.0, -16278.0], [533.0, -63.0, 2749.0], [138.0, -214.0, 689.0], [35.0, 85.0, 76.0], [-48.0, 45.0, -28.0], [-27.0, -64.0, -115.0], [-45.0, -70.0, -93.0], [14.0, -11.0, 16.0], [2.0, 7.0, -5.0], [12.0, -17.0, 17.0], [6.0, -11.0, 6.0]]}